Deprotonation enthalpies, calculated (gas phase, 298.15 K, ±0.02 eV)

COP(=O)(OC)Oc1ccc(OC(C)=O)o1

ion formed                         atom  deprotonation enthalpy (eV)
[CH2-]C(=O)Oc1ccc(OP(=O)(OC)OC)o1  C     15.457

CC(=O)NCOC(=O)CN

ion formed             atom  deprotonation enthalpy (eV)
CC(=O)[N-]COC(=O)CN    N     15.228
CC(=O)NCOC(=O)[CH-]N   C     15.604
[CH2-]C(=O)NCOC(=O)CN  C     15.830